# Bonds broken and formed (calculated, gas phase, 298.15 K, bond dissociation enthalpies in kJ/mol, ±1.8 kJ/mol)

OCCC1C=N1 + hydrogen chloride, Cl -> ClCCC1C=N1 + water, O; broken C-O in OCCC1C=N1 400.7, Cl-H in hydrogen chloride, Cl 431.1; formed C-Cl in ClCCC1C=N1 359.6, O-H in water, O 496.4; ΔH 831.8 - 856.0 = -24.2 kJ/mol